**Geometry and vibrations, calculated (gas phase, Å, at the energy minimum)**

**CC(C)(C)O/N=C\c1cc(CN)ccn1, C11H17N3O**

32
C11H17N3O
H 2.7192 2.7823 2.6264
C -0.9773 -2.2096 -1.2539
C -2.0789 -3.0146 -0.9971
H 0.0001 -3.5116 -4.1586
C 2.3600 1.9946 0.0023
H 0.1687 3.6149 -0.0271
C -1.4933 0.2018 1.6358
O 0.3886 1.1156 0.8510
N -0.6808 -3.2312 -3.4672
H -1.3564 -2.6440 -3.9392
C 1.3295 2.1919 1.0977
C -2.8875 -2.7061 0.0924
N -2.6731 -1.6814 0.9111
H 3.1292 2.7621 0.0730
H -2.2869 0.2234 2.3710
H 2.4105 1.0403 2.5598
C -1.6056 -0.8973 0.6642
H 1.8899 2.0635 -0.9780
H 2.8333 1.0183 0.0977
H 0.4135 -1.5406 -2.7101
H -0.1459 3.6353 1.7150
H -2.3006 -3.8577 -1.6340
H 0.7865 -3.1071 -2.0139
H 0.0940 -0.4707 -0.5752
C -0.0307 -2.4901 -2.3929
C 0.6271 3.5304 0.9576
N -0.6324 1.1409 1.7859
H 1.1957 2.1285 3.2476
H 1.3474 4.3393 1.0771
C 1.9513 2.0243 2.4727
C -0.7414 -1.1293 -0.4075
H -3.7536 -3.3161 0.3165

Vibrational wavenumbers, cm⁻¹: 24, 30, 44, 74, 113, 155, 170, 186, 207, 222, 254, 261, 264, 288, 338, 342, 410, 413, 433, 463, 481, 483, 562, 582, 639, 711, 763, 767, 818, 841, 873, 903, 920, 932, 937, 938, 965, 973, 994, 997, 1005, 1007, 1050, 1063, 1093, 1116, 1181, 1189, 1228, 1244, 1285, 1292, 1307, 1313, 1336, 1355, 1401, 1403, 1412, 1423, 1455, 1475, 1494, 1494, 1499, 1502, 1505, 1507, 1528, 1609, 1642, 1662, 1663, 2998, 3041, 3042, 3046, 3059, 3118, 3120, 3124, 3129, 3140, 3143, 3171, 3190, 3217, 3246, 3507, 3598
Zero-point energy: 170.7 kcal/mol
Entropy at 298.15 K (vibrations below 60 cm^-1 counted as 60): 523.0 J/(mol K)
Rotational constants (GHz): 1.016, 0.311, 0.253

**CNC(=O)NCNC(C)=O, C5H11N3O2**

21
C5H11N3O2
H -0.2646 -2.3948 0.5387
C -1.5697 -0.3036 -1.6471
H 1.4181 1.9164 2.5444
C 2.3397 1.4967 2.1540
N 1.0124 -0.9509 -0.2036
H 2.8161 0.6274 0.2930
O -0.7897 -0.3848 -2.5839
H -3.3726 0.5450 -0.7768
C -2.7870 0.5823 -1.6920
N 2.0531 0.7784 0.9281
O 0.3055 -0.3259 1.8759
H 2.7717 0.8523 2.9202
H 3.0311 2.3042 1.9300
H -3.4080 0.2706 -2.5286
H 1.2899 -0.4989 -1.0613
C -0.1647 -1.7765 -0.3460
H -2.4653 1.6042 -1.8784
H -1.8699 -0.7420 0.3276
N -1.3921 -1.0280 -0.5090
H -0.0257 -2.3996 -1.2232
C 1.0718 -0.1726 0.9380

Vibrational wavenumbers, cm⁻¹: 26, 46, 62, 80, 106, 125, 183, 194, 272, 341, 376, 432, 474, 498, 569, 586, 621, 695, 736, 790, 864, 944, 1010, 1061, 1061, 1091, 1137, 1155, 1180, 1199, 1274, 1279, 1348, 1406, 1425, 1459, 1469, 1482, 1491, 1493, 1500, 1527, 1541, 1574, 1737, 1755, 3044, 3060, 3117, 3123, 3146, 3150, 3160, 3178, 3594, 3642, 3643
Zero-point energy: 110.8 kcal/mol
Entropy at 298.15 K (vibrations below 60 cm^-1 counted as 60): 452.7 J/(mol K)
Rotational constants (GHz): 2.502, 0.683, 0.664

**N#Cc1ccc(-c2ccc(CCO)cc2)cc1, C15H13NO**

30
C15H13NO
C -1.2823 -3.2325 -2.2596
C -0.7679 -2.5043 -1.1986
C 0.1652 0.1049 2.1753
H 1.3941 0.8035 -1.4066
C 0.0640 -0.3707 -0.1965
H 2.3206 2.0774 0.4826
H 1.1596 3.6726 4.2428
H 2.6581 2.2768 2.8839
H 0.2893 3.5109 1.5803
H -1.4574 -0.7522 -4.5691
C 0.7522 3.0946 3.4158
H -0.5540 0.5372 -2.6703
C 1.1362 1.0867 1.9696
C 1.5589 1.3299 0.6626
H -0.2398 2.7364 3.7084
C 1.6601 1.9043 3.1162
H 1.7322 1.2873 4.0138
H -0.5568 -3.0041 -0.2637
O 0.6598 3.9913 2.3249
C -2.0614 -3.3482 -4.5801
C -0.7423 -0.5213 -2.5578
C -1.2568 -1.2390 -3.6259
H -1.1220 -1.3615 1.2967
H -1.4854 -4.2881 -2.1542
C -0.3605 -0.6158 1.1125
H -0.1830 -0.0970 3.1805
N -2.4929 -3.9527 -5.4689
C -1.5286 -2.6001 -3.4792
C 1.0303 0.6143 -0.4056
C -0.4895 -1.1404 -1.3299

Vibrational wavenumbers, cm⁻¹: 33, 38, 60, 73, 96, 122, 162, 175, 234, 265, 295, 339, 374, 397, 409, 418, 463, 480, 508, 550, 562, 581, 640, 646, 658, 737, 758, 774, 816, 834, 855, 857, 864, 889, 954, 974, 980, 990, 992, 1024, 1040, 1049, 1051, 1092, 1130, 1133, 1195, 1199, 1205, 1225, 1227, 1236, 1290, 1317, 1318, 1340, 1348, 1364, 1389, 1423, 1427, 1452, 1485, 1515, 1535, 1565, 1595, 1620, 1658, 1662, 2281, 3013, 3046, 3100, 3110, 3170, 3176, 3189, 3191, 3193, 3194, 3210, 3211, 3819
Zero-point energy: 151.3 kcal/mol
Entropy at 298.15 K (vibrations below 60 cm^-1 counted as 60): 511.4 J/(mol K)
Rotational constants (GHz): 1.893, 0.169, 0.161

**O=C1CC[C@H](F)C[C@H]1CO, C7H11FO2**

21
C7H11FO2
H 0.0839 2.5826 -1.6476
H -1.8746 2.0981 -0.0922
C -1.1327 0.2001 0.5123
H -1.1145 -2.4228 1.3973
H 1.7688 -1.2066 -0.6751
O 0.4074 -1.4585 2.4179
H 0.6048 2.3212 0.0121
H 2.0580 1.0955 -1.5399
F 0.5509 0.1765 -2.4854
C 0.1532 1.8372 -0.8565
H -1.7087 0.9112 -1.3983
C 1.1580 -0.3968 -0.2754
H -0.2606 -0.8520 2.7519
C -0.1277 -1.9890 1.2209
C -1.2408 1.3133 -0.4973
H 1.6608 -0.0177 0.6162
H -0.6650 -1.4047 -0.7706
H 0.5430 -2.7882 0.9074
O -1.7101 0.2322 1.5815
C 1.0662 0.7133 -1.2980
C -0.2200 -0.9449 0.1187

Vibrational wavenumbers, cm⁻¹: 74, 106, 144, 180, 221, 285, 342, 371, 383, 478, 497, 540, 623, 668, 738, 762, 836, 867, 896, 939, 962, 991, 1016, 1062, 1097, 1126, 1131, 1157, 1171, 1224, 1246, 1261, 1307, 1341, 1353, 1386, 1390, 1396, 1400, 1414, 1435, 1479, 1485, 1496, 1507, 1758, 3026, 3040, 3048, 3052, 3056, 3080, 3098, 3103, 3108, 3131, 3800
Zero-point energy: 111.6 kcal/mol
Entropy at 298.15 K (vibrations below 60 cm^-1 counted as 60): 394.9 J/(mol K)
Rotational constants (GHz): 2.126, 1.057, 0.833

**N#CC[C@H]1C[C@H]1/C=C/Cc1ccccc1, C14H15N**

30
C14H15N
N 1.1246 1.0260 3.2030
C 0.1441 1.1278 2.5984
H 0.0189 -2.0754 1.5839
C -2.1135 0.1963 2.2652
C -0.8013 -1.6554 1.0091
H 0.4388 -2.4299 -1.9064
H -1.4489 -1.0896 -0.9040
C -1.9827 -1.2401 1.7981
C 1.2912 -0.1303 -2.8173
H 1.8612 1.3624 -4.2499
H 1.3060 -2.3543 -0.3746
C 2.4563 1.5282 -0.9201
H -0.8324 1.0700 0.7750
C -0.6448 -1.5081 -0.3074
H 2.9024 2.8421 -2.5619
C 0.6335 -1.8038 -1.0342
H -2.4898 0.3363 3.2686
H 2.9113 2.1659 -0.1752
H -2.3101 -1.9657 2.5307
H 0.8414 -0.7774 -3.5596
C 1.8671 1.0762 -3.2074
C 2.4512 1.9076 -2.2602
H 1.8827 0.0396 0.5101
C 1.2923 -0.5184 -1.4803
C 1.8787 0.3255 -0.5347
H -4.0796 -0.5529 1.5370
C -1.0950 1.2196 1.8224
H -1.4955 2.2283 1.9222
C -3.0614 -0.3551 1.2408
H -2.9467 0.0046 0.2287

Vibrational wavenumbers, cm⁻¹: 22, 30, 51, 52, 110, 125, 164, 207, 266, 290, 319, 342, 366, 387, 411, 458, 491, 550, 572, 624, 630, 714, 765, 784, 793, 830, 860, 864, 869, 900, 925, 935, 962, 988, 992, 1001, 1008, 1018, 1048, 1052, 1070, 1079, 1107, 1124, 1140, 1157, 1171, 1197, 1199, 1225, 1228, 1270, 1299, 1323, 1330, 1340, 1354, 1364, 1406, 1434, 1468, 1484, 1490, 1503, 1532, 1633, 1652, 1717, 2294, 3042, 3063, 3091, 3109, 3134, 3146, 3151, 3160, 3169, 3171, 3177, 3185, 3195, 3207, 3239
Zero-point energy: 158.1 kcal/mol
Entropy at 298.15 K (vibrations below 60 cm^-1 counted as 60): 494.8 J/(mol K)
Rotational constants (GHz): 0.936, 0.394, 0.325